## Bonds broken and formed (computed, gas phase, 298.15 K, bond dissociation enthalpies in kcal/mol, ±0.6 kcal/mol)

COC(=O)COC(=O)c1ccccc1 + chlorine, ClCl -> O=C(COC(=O)c1ccccc1)OCCl + hydrogen chloride, Cl
Broken: C-H in COC(=O)COC(=O)c1ccccc1 99.9, Cl-Cl in chlorine, ClCl 57.8
Formed: C-Cl in O=C(COC(=O)c1ccccc1)OCCl 81.6, H-Cl in hydrogen chloride, Cl 103.0
ΔH = 157.7 - 184.6 = -26.9 kcal/mol